**Calculated bond dissociation enthalpies (isolated molecules, 298.15 K, some bonds left out, ±2 kJ/mol)**

CCCOC(=O)c1cccc(S(C)(=O)=O)c1

bond	radicals formed	bond dissociation enthalpy (kJ/mol)
C-H	CCCOC(=O)c1[c]c(S(C)(=O)=O)ccc1 + hydrogen atom ([H])	481.9
C-H	CCCOC(=O)c1cc[c]c(S(C)(=O)=O)c1 + hydrogen atom ([H])	480.5
C-H	CCCOC(=O)c1[c]ccc(S(C)(=O)=O)c1 + hydrogen atom ([H])	479.0
C-H	CCCOC(=O)c1c[c]cc(S(C)(=O)=O)c1 + hydrogen atom ([H])	474.8
C-C	CCCO[C]=O + CS(=O)(=O)c1c[c]ccc1	449.6
C-H	[CH2]S(=O)(=O)c1cccc(C(=O)OCCC)c1 + hydrogen atom ([H])	437.5
C-H	[CH2]CCOC(=O)c1cccc(S(C)(=O)=O)c1 + hydrogen atom ([H])	426.2
C-O	CCC[O] + CS(=O)(=O)c1cccc([C]=O)c1	425.7
C-H	C[CH]COC(=O)c1cccc(S(C)(=O)=O)c1 + hydrogen atom ([H])	416.7
C-H	CC[CH]OC(=O)c1cccc(S(C)(=O)=O)c1 + hydrogen atom ([H])	411.0
C-O	[CH2]CC + CS(=O)(=O)c1cccc(C([O])=O)c1	382.9
C-C	methyl radical ([CH3]) + [CH2]COC(=O)c1cccc(S(C)(=O)=O)c1	380.8
C-C	ethyl radical ([CH2]C) + [CH2]OC(=O)c1cccc(S(C)(=O)=O)c1	375.2
C-S	CCCOC(=O)c1c[c]ccc1 + C[S](=O)=O	346.0
C-S	CCCOC(=O)c1cccc([S](=O)=O)c1 + methyl radical ([CH3])	300.9

NC(=O)C1CCCC(F)O1

bond	radicals formed	bond dissociation enthalpy (kJ/mol)
C-F	NC(=O)C1CCC[CH]O1 + fluorine atom ([F])	494.9
N-H	[NH]C(=O)C1CCCC(F)O1 + hydrogen atom ([H])	484.8
C-N	amino radical ([NH2]) + O=[C]C1CCCC(F)O1	428.0
C-H	NC(=O)C1[CH]CCC(F)O1 + hydrogen atom ([H])	420.8
C-H	NC(=O)C1C[CH]CC(F)O1 + hydrogen atom ([H])	417.8
C-H	NC(=O)C1CCC[C](F)O1 + hydrogen atom ([H])	413.8
C-H	NC(=O)[C]1CCCC(F)O1 + hydrogen atom ([H])	377.4
C-C	N[C]=O + FC1CCC[CH]O1	364.8

CN(CS(C)(=O)=O)C(=O)CC=O

bond	radicals formed	bond dissociation enthalpy (kJ/mol)
C-H	[CH2]S(=O)(=O)CN(C)C(=O)CC=O + hydrogen atom ([H])	440.2
C-H	CN([CH]S(C)(=O)=O)C(=O)CC=O + hydrogen atom ([H])	410.9
C-H	[CH2]N(CS(C)(=O)=O)C(=O)CC=O + hydrogen atom ([H])	396.4
C-N	C[N]C(=O)CC=O + [CH2]S(C)(=O)=O	396.3
C-N	C[N]CS(C)(=O)=O + O=[C]CC=O	391.2
C-N	methyl radical ([CH3]) + CS(=O)(=O)C[N]C(=O)CC=O	388.9
C-H	CN(CS(C)(=O)=O)C(=O)[CH]C=O + hydrogen atom ([H])	385.7
C-H	CN(CS(C)(=O)=O)C(=O)C[C]=O + hydrogen atom ([H])	377.0
C-C	CN([C]=O)CS(C)(=O)=O + [CH2]C=O	332.7
C-C	[CH2]C(=O)N(C)CS(C)(=O)=O + formyl radical ([CH]=O)	331.3
C-S	CN(C[S](=O)=O)C(=O)CC=O + methyl radical ([CH3])	304.0
C-S	[CH2]N(C)C(=O)CC=O + C[S](=O)=O	273.8